## Conformers (calculated, gas phase, atoms numbered as in the SMILES, hydrogens last, machine-learned potential, ±0.004 eV)

### CSC[C@]1(C(F)F)C[C@@H](OCc2cccnc2O)N[C@H]1[Si](C)(C)C

| conformer | shape | energy above the lowest (eV) |
| --- | --- | --- |
| 1 | C1-S2-C3-C4 -99°; S2-C3-C4-C5 58°; C3-C4-C5-F6 176°; C8-C9-O10-C11 179°; C9-O10-C11-C12 -93° | 0.000 |
| 2 | C1-S2-C3-C4 -92°; S2-C3-C4-C5 71°; C3-C4-C5-F6 42°; C8-C9-O10-C11 -95°; C9-O10-C11-C12 74° | 0.016 |
| 3 | C1-S2-C3-C4 -104°; S2-C3-C4-C5 -65°; C3-C4-C5-F6 -58°; C8-C9-O10-C11 -173°; C9-O10-C11-C12 172° | 0.025 |
| 4 | C1-S2-C3-C4 170°; S2-C3-C4-C5 66°; C3-C4-C5-F6 -74°; C8-C9-O10-C11 -75°; C9-O10-C11-C12 -168° | 0.041 |
| 5 | C1-S2-C3-C4 -171°; S2-C3-C4-C5 62°; C3-C4-C5-F6 172°; C8-C9-O10-C11 174°; C9-O10-C11-C12 73° | 0.056 |

### CSC[C@H]1C[C@@H]1NC(=O)[C@@H]1CCNCSCC1

| conformer | shape | energy above the lowest (eV) |
| --- | --- | --- |
| 1 | C1-S2-C3-C4 -83°; S2-C3-C4-C5 -56°; C5-C6-N7-C8 -149°; C6-N7-C8-O9 1°; N7-C8-C10-C11 -96° | 0.000 |
| 2 | C1-S2-C3-C4 -67°; S2-C3-C4-C5 93°; C5-C6-N7-C8 -146°; C6-N7-C8-O9 8°; N7-C8-C10-C11 -142° | 0.033 |
| 3 | C1-S2-C3-C4 176°; S2-C3-C4-C5 79°; C5-C6-N7-C8 -145°; C6-N7-C8-O9 6°; N7-C8-C10-C11 -146° | 0.037 |
| 4 | C1-S2-C3-C4 -165°; S2-C3-C4-C5 -160°; C5-C6-N7-C8 -157°; C6-N7-C8-O9 -174°; N7-C8-C10-C11 -81° | 0.062 |
| 5 | C1-S2-C3-C4 -67°; S2-C3-C4-C5 93°; C5-C6-N7-C8 -140°; C6-N7-C8-O9 2°; N7-C8-C10-C11 -98° | 0.075 |